**Geometry, computed (isolated molecules, Å, at the energy minimum)**

**CN(C)COc1cccc(C#N)c1, C10H12N2O**

25
C10H12N2O
C 0.30 -0.17 0.88
C -0.61 -1.18 1.16
H -0.67 2.83 -3.24
N -0.40 0.91 -2.48
H 1.72 1.06 -2.53
H 1.02 -0.38 -3.29
C 0.36 -1.43 3.38
C 1.24 0.21 1.84
C 1.26 -0.42 3.08
H 1.94 0.99 1.59
H -1.60 0.29 -0.93
H -1.36 -1.50 0.45
H -0.45 -0.93 -1.56
C -0.60 0.13 -1.32
C -0.67 2.32 -2.27
H 0.37 -1.92 4.34
H -1.65 2.44 -1.82
H 0.07 2.80 -1.63
N -2.29 -3.67 2.93
C -0.57 -1.80 2.42
O 0.36 0.49 -0.30
C -1.52 -2.84 2.71
H 0.88 1.18 -4.09
C 0.88 0.68 -3.12
H 1.99 -0.11 3.81

Rotational constants (GHz): 1.610, 0.389, 0.335

**CN(C)COc1cccc(C(=O)O)c1, C10H13NO3**

27
C10H13NO3
N 2.13 -1.75 1.15
C -2.22 2.10 -1.42
C 0.88 -1.17 0.82
C 2.81 -2.33 0.01
H 3.85 -1.41 2.27
O -4.01 -0.29 0.63
H -3.06 2.67 -1.78
C -0.05 0.61 -0.47
H -0.75 3.26 -2.47
C -2.42 1.03 -0.56
C -0.92 2.43 -1.81
O -4.75 1.40 -0.62
H 2.14 -3.01 -0.51
C -1.34 0.28 -0.08
H 3.17 -1.58 -0.70
H 1.17 1.93 -1.63
C 0.15 1.69 -1.34
H -5.58 1.05 -0.26
H -1.56 -0.54 0.58
H 2.45 -0.46 2.76
H 3.35 -0.01 1.31
H 0.25 -1.91 0.32
H 3.67 -2.90 0.37
O 1.06 -0.05 -0.07
C 2.99 -0.85 1.91
C -3.77 0.63 -0.11
H 0.39 -0.81 1.73

Rotational constants (GHz): 1.394, 0.328, 0.280

**CN(C)COc1cccc(C=O)c1, C10H13NO2**

26
C10H13NO2
N 1.46 1.70 -1.68
C 0.98 1.38 -3.02
H -3.72 -1.37 1.51
C 0.43 -2.97 2.76
H 1.20 -1.15 1.00
H -0.10 -3.66 3.44
C -0.70 -0.33 0.35
H -2.72 0.25 -0.07
O 1.64 -2.98 2.70
H 1.45 3.25 -0.28
C 1.06 3.04 -1.27
C -0.44 -2.08 1.98
H 1.31 0.38 -3.28
H -0.11 1.43 -3.10
C -2.64 -1.32 1.40
C -2.09 -0.41 0.51
O -0.27 0.59 -0.54
H -0.03 3.17 -1.25
C 1.16 0.71 -0.72
H 1.49 3.76 -1.96
H 1.61 0.98 0.24
H -2.24 -2.88 2.83
H 1.55 -0.25 -1.06
C -1.82 -2.17 2.14
C 0.13 -1.17 1.08
H 1.41 2.09 -3.73

Rotational constants (GHz): 1.458, 0.408, 0.341

**CN(C)COc1cccc(CN)c1, C10H16N2O**

29
C10H16N2O
H -0.42 -1.27 1.49
H -1.09 -0.81 -0.63
C 0.62 -1.15 1.18
C -2.63 0.27 -2.54
H 0.79 -1.70 0.25
H 1.55 0.02 3.52
H 1.22 2.67 0.34
O 0.87 0.25 0.94
C 2.88 -1.61 1.83
H 1.79 -1.58 4.25
H 0.18 -1.09 3.73
H -2.86 0.88 -3.42
N -2.27 -1.11 -2.87
C 0.45 2.20 -0.25
H -3.53 0.23 -1.93
H 3.27 -0.58 1.77
H 3.45 -2.16 2.56
C -1.54 0.94 -1.76
H -1.76 2.83 -2.75
C 1.24 -1.03 3.49
H -0.00 3.94 -1.40
H -1.48 -1.12 -3.51
C -1.23 2.28 -1.98
H -3.04 -1.57 -3.34
C 0.15 0.86 -0.03
C -0.84 0.23 -0.78
C -0.24 2.91 -1.23
N 1.47 -1.65 2.19
H 3.01 -2.08 0.86

Rotational constants (GHz): 1.388, 0.405, 0.338